Conformers of C1C[C@@H]2CNC[C@H]3NCCC[C@@H]3C[C@@H]2C1 (computed, gas phase, atoms numbered as in the SMILES, hydrogens last, machine-learned potential, ±0.004 eV):

conformer	shape	energy above the lowest (eV)
1	C6 on C7 equatorial; C13 on C12 equatorial	0.000
2	C6 on C7 equatorial; C13 on C12 equatorial	0.027
3	C6 on C7 equatorial; C13 on C12 equatorial	0.231
4	differs in other angles	0.312